Calculated isomers (isolated molecules, 298.15 K)

C16H20 (±1.1 kJ/mol):

| isomer | ΔH relative to the lowest isomer listed (kJ/mol) |
| --- | --- |
| C=CC[C@@H]1C=CCC[C@H]1Cc1ccccc1 | 0.0 |
| C=CC[C@@H]1C=CCC[C@@H]1Cc1ccccc1 | 6.7 |

C8H12ClNO2 (±0.9 kJ/mol):

| isomer | ΔH relative to the lowest isomer listed (kJ/mol) |
| --- | --- |
| C=CO[C@@H](/C=C\NC(C)=O)CCl | 0.0 |
| C=CO[C@@H](/C=C/NC(C)=O)CCl | 8.0 |

C14H23N5O (±4 kJ/mol):

| isomer | ΔH relative to the lowest isomer listed (kJ/mol) |
| --- | --- |
| CC(=O)N[C@@]12CCCN[C@H]1NCC[C@H]2Cc1ccn[nH]1 | 0.0 |
| C=C[C@@H]1CCNC[C@@]1(C#N)NC(=O)N[C@@H]1CCCNC1 | 62.8 |
| CNN[C@@H]1C[C@@H](C(N)=O)CC[C@@H]1NCc1cccnc1 | 92.5 |
| CN(C)c1cnncc1NC(=O)NC1CCCCCC1 | 105.7 |
| CC(=O)Nc1cccc2c1NCC[C@@H](NCNN)CC2 | 127.6 |
| C[C@@]12N[C@H](NN)C[C@@H]1CCCN2COc1ccccn1 | 135.4 |
| C=C[C@@]1(NC(=O)c2nn[nH]c2C)CCCC[C@@H](NC)C1 | 137.9 |
| CC(C)[C@@H]1C[C@@H]2CC[C@@H]2[C@H]1CNc1cnn(/C=N\O)n1 | 351.5 |

C14H15F3O (±1.2 kJ/mol):

| isomer | ΔH relative to the lowest isomer listed (kJ/mol) |
| --- | --- |
| O=C1CC[C@@H](C(F)(F)F)C[C@H]1Cc1ccccc1 | 0.0 |
| O=C1CC[C@@H](C(F)(F)F)C[C@@H]1Cc1ccccc1 | 10.0 |

C7H17OPSi (±1.9 kJ/mol):

| isomer | ΔH relative to the lowest isomer listed (kJ/mol) |
| --- | --- |
| CP(C)/C=C/O[Si](C)(C)C | 0.0 |
| CP(C)C(=O)C[Si](C)(C)C | 51.9 |
| CP(C)CO[SiH2]C1CCC1 | 165.5 |
| CP(C)[C@@H]1O[C@H]1[Si](C)(C)C | 179.2 |

C10H16N2 (±2 kJ/mol):

| isomer | ΔH relative to the lowest isomer listed (kJ/mol) |
| --- | --- |
| CCc1ccnc(C(C)(C)C)n1 | 0.0 |
| CC(C)(C)c1ncccc1CN | 51.9 |
| c1n[nH]cc1CC1CCCCC1 | 57.8 |
| CC(C)c1ccc(N(C)C)cn1 | 72.0 |
| CN(C)C[C@@H](N)c1ccccc1 | 81.3 |
| CC(C)c1cnccc1N(C)C | 83.0 |

C18H27ClN2O2S (±1.4 kJ/mol):

| isomer | ΔH relative to the lowest isomer listed (kJ/mol) |
| --- | --- |
| CN(CO)[C@@H]1CC[C@@H](CCCc2ccccc2)[C@]2(Cl)S[C@H](N)O[C@@H]12 | 0.0 |
| CN(CO)[C@@H]1CC[C@@H](CCCc2ccccc2)[C@]2(Cl)S[C@@H](N)O[C@H]12 | 12.4 |
| CN(CO)[C@@H]1CC[C@H](CCCc2ccccc2)[C@]2(Cl)S[C@@H](N)O[C@@H]12 | 27.3 |
| CN(CO)[C@@H]1CC[C@@H](CCCc2ccccc2)[C@@]2(Cl)S[C@@H](N)O[C@H]12 | 53.0 |

C6H14O3S (±1.9 kJ/mol):

| isomer | ΔH relative to the lowest isomer listed (kJ/mol) |
| --- | --- |
| CSC[C@@H](O)[C@@H](O)CCO | 0.0 |
| COC[C@@H](C)CS(C)(=O)=O | 48.0 |
| COC(CS)(CCO)OC | 76.9 |